**Geometry and vibrations (computed, gas phase, Å, at the energy minimum)**

O=C[C@H]1C[C@H](C(=O)O)C1, C6H8O3

Harmonic vibrations (cm^-1): 22, 58, 105, 159, 223, 297, 332, 437, 578, 616, 638, 708, 756, 804, 836, 900, 922, 959, 1004, 1022, 1076, 1099, 1126, 1160, 1202, 1220, 1260, 1266, 1277, 1318, 1374, 1415, 1438, 1472, 1500, 1774, 1811, 2922, 3074, 3081, 3089, 3119, 3146, 3160, 3764
Zero-point energy: 85.1 kcal/mol
Entropy at 298.15 K (vibrations below 60 cm^-1 counted as 60): 389.5 J/(mol K)
Rotational constants (GHz): 3.888, 0.945, 0.848

17
O=C[C@H]1C[C@H](C(=O)O)C1
H -2.0317 -1.3860 2.9108
O 0.0871 2.5531 -1.3750
H 2.1230 0.1702 -1.0642
H 0.5473 1.6478 0.9641
H 1.3479 0.0820 1.2937
C 0.0594 -0.7299 -0.9409
H -0.5512 -0.7901 -1.8400
H 0.9000 1.4118 -2.8126
O -1.8846 -0.6949 2.2523
C 1.0892 0.4351 -0.8450
H -1.4450 0.4794 0.1300
H 0.5262 -1.6920 -0.7465
O -0.5254 -2.2977 1.4776
C 0.6834 0.6256 0.6256
C -0.6110 -0.1867 0.3337
C -0.9856 -1.1892 1.3776
C 0.6709 1.5614 -1.7413

CO/C(CCC(C)=O)=N/Cc1ccncc1, C12H16N2O2

Harmonic vibrations (cm^-1): 35, 42, 60, 61, 72, 84, 123, 154, 182, 189, 200, 214, 265, 295, 349, 368, 385, 387, 467, 482, 500, 573, 610, 664, 677, 705, 753, 756, 798, 825, 855, 879, 892, 928, 966, 981, 1005, 1006, 1009, 1028, 1079, 1090, 1097, 1105, 1110, 1184, 1185, 1195, 1222, 1229, 1237, 1246, 1275, 1297, 1304, 1351, 1359, 1375, 1392, 1407, 1444, 1463, 1477, 1478, 1487, 1490, 1491, 1508, 1515, 1530, 1608, 1646, 1715, 1772, 3029, 3037, 3043, 3057, 3079, 3081, 3090, 3112, 3135, 3146, 3162, 3168, 3170, 3172, 3189, 3198
Zero-point energy: 167.3 kcal/mol
Entropy at 298.15 K (vibrations below 60 cm^-1 counted as 60): 539.6 J/(mol K)
Rotational constants (GHz): 0.646, 0.458, 0.331

32
CO/C(CCC(C)=O)=N/Cc1ccncc1
H 1.7064 -0.1237 0.8222
H -3.7493 -0.7166 -0.3092
C -0.9967 -0.0902 1.5574
O 2.2756 -2.1929 -0.4924
H 1.1250 0.1103 -2.1577
H 0.7398 0.6370 2.5636
H -0.7282 1.5335 2.9118
H -2.5046 1.1798 0.6889
H 0.8144 4.4018 0.2662
C 0.9349 1.7626 0.1752
N -2.4701 -2.1758 0.3712
C 0.6434 -2.6742 -2.1603
C 1.6537 0.4721 -0.0845
H -0.5217 3.7903 -0.7143
H 0.9065 4.5075 -1.5166
O 1.2184 2.6621 -0.7880
C -0.6097 -1.4178 1.6933
H 2.6756 0.6904 -0.3887
H -1.0707 -3.4511 1.1711
N 0.1244 2.0585 1.1080
H 0.2880 -1.6821 2.2364
C -0.1709 1.0419 2.1146
C -2.8501 -0.8967 0.2660
H -0.1351 -0.3249 -1.0324
C -2.1594 0.1652 0.8321
H 0.5795 -2.2218 -3.1494
C 0.9490 -0.3317 -1.1746
C 1.3916 -1.7779 -1.2099
H -0.3776 -2.7999 -1.7945
C -1.3701 -2.4138 1.0879
C 0.5573 3.9206 -0.6743
H 1.1307 -3.6423 -2.2191

C#CC/C=C\OCBr, C6H7BrO

Harmonic vibrations (cm^-1): 16, 39, 90, 148, 189, 288, 319, 383, 421, 539, 613, 645, 653, 680, 744, 915, 926, 941, 958, 1005, 1100, 1169, 1226, 1265, 1296, 1324, 1336, 1428, 1478, 1505, 1731, 2179, 3039, 3089, 3102, 3176, 3202, 3211, 3465
Zero-point energy: 71.2 kcal/mol
Entropy at 298.15 K (vibrations below 60 cm^-1 counted as 60): 407.4 J/(mol K)
Rotational constants (GHz): 2.832, 0.515, 0.461

15
C#CC/C=C\OCBr
C 1.1752 -1.0504 -0.0085
C 3.2748 -0.5576 -1.5795
H 0.3456 -1.4298 -0.6033
C 0.7431 0.1817 0.7340
C -2.7523 0.4986 0.2233
H 4.1069 -0.3569 -2.2070
C -0.5202 0.5749 0.8490
O -1.5490 -0.1645 0.3181
H 1.5008 0.7899 1.2056
H -0.8148 1.4745 1.3745
H -2.9934 1.0605 1.1224
H -3.5175 -0.2221 -0.0290
Br -2.7680 1.8278 -1.2239
C 2.3247 -0.7893 -0.8759
H 1.4443 -1.8372 0.7002

CS(=O)(=O)[C@@H]1CCCc2cc(F)ncc21, C10H12FNO2S

Harmonic vibrations (cm^-1): 41, 63, 65, 160, 189, 199, 226, 248, 260, 299, 313, 349, 353, 428, 460, 468, 470, 506, 537, 601, 618, 623, 722, 755, 764, 775, 794, 857, 887, 898, 952, 958, 967, 970, 976, 1019, 1074, 1104, 1158, 1166, 1186, 1190, 1232, 1252, 1273, 1295, 1306, 1327, 1340, 1349, 1366, 1371, 1385, 1405, 1438, 1460, 1467, 1473, 1493, 1510, 1528, 1618, 1653, 3024, 3039, 3062, 3065, 3069, 3085, 3113, 3126, 3160, 3165, 3183, 3207
Zero-point energy: 133.6 kcal/mol
Entropy at 298.15 K (vibrations below 60 cm^-1 counted as 60): 474.7 J/(mol K)
Rotational constants (GHz): 0.996, 0.403, 0.328

27
CS(=O)(=O)[C@@H]1CCCc2cc(F)ncc21
H 1.7760 0.5239 2.4179
H -0.5246 1.6617 -2.0519
H 1.0427 -0.2439 -1.8365
O -1.4535 -1.8809 -0.0152
C 0.1248 0.9329 1.1874
C 1.7361 -1.1241 0.0135
H 2.5978 -0.4524 -0.0039
O 0.0395 -2.8576 -1.7452
C 0.0705 0.7492 -0.2016
N -1.0842 2.8503 -0.4769
H -2.1523 -0.1360 -2.0625
H 0.4208 -2.0134 1.4625
H -0.4639 2.2848 2.7691
H 2.0415 -2.0669 -0.4365
C 0.6471 -0.4777 -0.8460
F -1.6327 4.0586 1.3270
H 2.0658 -1.7909 2.0292
C 1.2668 -1.3295 1.4499
S -0.6305 -1.7204 -1.1804
C -0.4654 2.0764 1.7092
H -2.3513 -1.7898 -2.6981
C -1.0542 2.9668 0.8265
H -1.0218 -0.7732 -3.3124
C -0.5170 1.7460 -0.9714
C 0.8742 -0.0060 2.0971
C -1.6359 -1.0094 -2.4478
H 0.2837 -0.1786 2.9972

COc1ccc(CC(=O)C(=O)C[SiH3])cc1, C11H14O3Si

Harmonic vibrations (cm^-1): 29, 44, 50, 64, 70, 101, 140, 143, 159, 192, 254, 263, 318, 335, 382, 400, 423, 457, 501, 524, 528, 546, 570, 598, 645, 679, 714, 744, 751, 823, 830, 843, 866, 889, 933, 944, 959, 963, 964, 980, 1030, 1036, 1081, 1118, 1137, 1152, 1182, 1195, 1198, 1214, 1225, 1288, 1293, 1320, 1339, 1356, 1440, 1456, 1471, 1480, 1507, 1517, 1553, 1628, 1662, 1745, 1763, 2260, 2267, 2270, 3023, 3068, 3080, 3092, 3139, 3146, 3159, 3179, 3185, 3208, 3223
Zero-point energy: 140.5 kcal/mol
Entropy at 298.15 K (vibrations below 60 cm^-1 counted as 60): 531.6 J/(mol K)
Rotational constants (GHz): 0.849, 0.350, 0.305

29
COc1ccc(CC(=O)C(=O)C[SiH3])cc1
H -1.3850 3.6562 -0.2670
H -0.3226 -2.9744 2.6848
C 0.3903 2.2418 -1.6450
C 0.8578 -0.1074 -1.3045
C -0.1623 -2.3095 0.0945
H 1.2945 1.0020 -3.1076
O -0.7265 -3.3909 0.6920
C -0.6940 -1.9580 -1.1492
H -1.5009 -2.5517 -1.5537
H -0.6177 -0.5946 -2.7896
C -0.2042 -3.7723 1.9500
H 0.8504 -4.0412 1.8735
H -0.7777 -4.6389 2.2611
C -0.6915 3.2431 0.4652
C 1.3754 -0.4653 -0.0665
C 0.5513 2.7879 -0.2123
H -1.7746 0.6999 0.3319
H -0.6787 1.2822 2.3983
O 1.6570 2.8054 0.2862
C -0.1906 -0.8678 -1.8333
H 1.3062 -1.8134 1.5950
Si -1.5400 1.7783 1.3098
H 2.3442 1.3892 -1.7154
H -0.4442 3.9834 1.2245
H 2.1747 0.1216 0.3668
H -2.8243 2.2445 1.8633
C 1.3347 1.1309 -2.0287
O -0.4793 2.6816 -2.3616
C 0.8776 -1.5624 0.6375